# Calculated electron affinities of radicals (gas phase, 298.15 K, from a machine-learned potential, ±0.02 eV)

radical: anion; electron affinity (eV)
C=CCC(=N[O])C(=O)OC: C=CCC(=N[O-])C(=O)OC; 2.232
[CH2]C(=O)C(CC=C)=NO: C=CCC(=NO)C([CH2-])=O; 2.126
C=CCC(=N[O])C1CC1: C=CCC(=N[O-])C1CC1; 1.637
C=CCC(=N[O])N(C)C: C=CCC(=N[O-])N(C)C; 1.561
C=CCC(=N[O])OC(C)=O: C=CCC(=N[O-])OC(C)=O; 2.086
[CH2]C(=O)OC(CC=C)=NO: C=CCC(=NO)OC([CH2-])=O; 2.348
C=CCC(=N[O])Oc1ccccc1: C=CCC(=N[O-])Oc1ccccc1; 2.026
C=CCC(=N[O])S(C)(=O)=O: C=CCC(=N[O-])S(C)(=O)=O; 2.669
[CH2]S(=O)(=O)C(CC=C)=NO: C=CCC(=NO)S([CH2-])(=O)=O; 2.541
C=CCC(=N[O])SC: C=CCC(=N[O-])SC; 1.896